Heats of reaction, computed (gas phase, 298.15 K, ±0.7 kcal/mol)

reaction,reaction enthalpy (kcal/mol),ΔG (kcal/mol)
C#Cc1cc([N+](=O)[O-])cc(Cl)n1 + Cl -> C#Cc1cc([N+](=O)[O-])ccn1 + ClCl,29.0,28.4
C#Cc1cc([N+](=O)[O-])cc([N+](=O)[O-])n1 + O -> C#Cc1cc([N+](=O)[O-])ccn1 + O[N+](=O)[O-],25.0,23.7
C#Cc1nccc([N+](=O)[O-])c1Cl + Cl -> C#Cc1cc([N+](=O)[O-])ccn1 + ClCl,21.0,20.6
C#Cc1cc(N)ccn1 + 2 O -> C#Cc1cc([N+](=O)[O-])ccn1 + 3 [H][H],115.2,111.9